Conformers of CCOc1cccc2cc(B(O)O)ccc12, computed (isolated molecules, atoms numbered as in the SMILES, hydrogens last, from a machine-learned potential, ±0.004 eV):

conformer: shape, energy above the lowest (eV)
1: C1-C2-O3-C4 -179°; C2-O3-C4-C5 -1°; C9-C10-B11-O12 -174°; C10-B11-O12-H26 -179°; C10-B11-O13-H27 2°, 0.000
2: C1-C2-O3-C4 79°; C2-O3-C4-C5 3°; C9-C10-B11-O12 -176°; C10-B11-O12-H26 -180°; C10-B11-O13-H27 1°, 0.057
3: C1-C2-O3-C4 -79°; C2-O3-C4-C5 -3°; C9-C10-B11-O12 -180°; C10-B11-O12-H26 -180°; C10-B11-O13-H27 180°, 0.149
4: C1-C2-O3-C4 -78°; C2-O3-C4-C5 -3°; C9-C10-B11-O12 151°; C10-B11-O12-H26 -5°; C10-B11-O13-H27 -5°, 0.159